Computed electron affinities of radicals (isolated molecules, 298.15 K, ±2 kJ/mol)

| radical | anion | electron affinity (kJ/mol) |
| --- | --- | --- |
| [C]#CC(C)CCCC | [C-]#CC(C)CCCC | 284.2 |
| C=CC[N]C=CC(F)F | C=CC[N-]C=CC(F)F | 209.3 |